Isomers, calculated (gas phase, 298.15 K, machine-learned potential, ±0.3 kcal/mol)

C6H10O2:

| isomer | enthalpy above the lowest of these (kcal/mol) |
| --- | --- |
| CC[C@H]1CCC(=O)O1 | 0.0 |
| O=COC1CCCC1 | 8.0 |
| C=CC(=O)OCCC | 17.8 |
| O=C[C@H]1CC[C@@H](O)C1 | 17.9 |
| C=CCCCOC=O | 24.5 |
| C=C(C)C(=O)CCO | 24.6 |
| C=CC[C@H](O)C(C)=O | 25.4 |
| C=CC/C=C\OCO | 48.9 |
| CO/C=C/C=C/CO | 50.4 |
| C=CCO/C=C/CO | 54.3 |
| CC#CCOCCO | 65.2 |
| COC#CCCOC | 85.9 |

C16H29N:

| isomer | enthalpy above the lowest of these (kcal/mol) |
| --- | --- |
| CC[C@H]1C[C@H](C[C@H]2CCC[C@H]3C[C@H]3C2)CCN1 | 0.0 |
| CC[C@H]1C[C@H](C[C@H]2CCC[C@@H]3C[C@@H]3C2)CCN1 | 4.1 |
| CC[C@H]1C[C@H](C[C@@H]2CCC[C@H]3C[C@H]3C2)CCN1 | 4.5 |
| CC[C@H]1C[C@H](C[C@H]2CCC[C@H]3C[C@@H]3C2)CCN1 | 12.5 |

C7H13NO:

| isomer | enthalpy above the lowest of these (kcal/mol) |
| --- | --- |
| C=C(C)[C@H](O)/C=C\CN | 0.0 |
| C=CC/C(=N\O)C(C)C | 15.4 |

C13H10N2O2:

| isomer | enthalpy above the lowest of these (kcal/mol) |
| --- | --- |
| C=C[C@H]1C(=O)NC(=O)[C@@H]1c1ccc(C#N)cc1 | 0.0 |
| C=C[C@H]1C(=O)NC(=O)[C@H]1c1ccc(C#N)cc1 | 1.6 |

C6H9ClO2:

| isomer | enthalpy above the lowest of these (kcal/mol) |
| --- | --- |
| O=C1[C@H](CCl)CC[C@H]1O | 0.0 |
| C=CCC[C@H](Cl)C(=O)O | 0.8 |
| CCC(=O)C(=O)CCCl | 3.9 |
| CC(=O)OC/C=C/CCl | 6.2 |
| C[C@H](O)/C=C/C(=O)CCl | 16.5 |
| C=C[C@H](O)CC(=O)CCl | 18.2 |
| O=C=C(CCl)CCCO | 23.9 |
| C#CCC(O)(O)CCCl | 31.9 |

C14H14N2O:

| isomer | enthalpy above the lowest of these (kcal/mol) |
| --- | --- |
| O/N=C(\CCc1ccccc1)c1ccncc1 | 0.0 |
| O/N=C(/CCc1ccccc1)c1ccncc1 | 2.9 |